Proton affinities, computed (gas phase, 298.15 K, machine-learned potential, ±2 kJ/mol)

C=CC(=O)CS(C)(=O)=O

ion formed: atom | proton affinity (kJ/mol)
- C=CC(=[OH+])CS(C)(=O)=O: O | 836.7
- C=CC(=O)CS(C)(=O)=[OH+]: O | 832.0

CSc1cccc(OC(C)=O)n1

- CSc1cccc(OC(C)=O)[nH+]1: N | 943.7
- C[SH+]c1cccc(OC(C)=O)n1: S | 838.7

COS(=O)(=O)OCC(N)=O

- COS(=O)(=O)OCC(N)=[OH+]: O | 865.0

Cc1cscc1C=O

- Cc1cscc1C=[OH+]: O | 852.8